Calculated reaction enthalpies from bond strengths (isolated molecules, 298.15 K, bond dissociation enthalpies in kcal/mol, machine-learned potential, ±0.5 kcal/mol):

O=Cc1nccc(O)n1 + O (water) → O=CO (formic acid) + Oc1ccncn1; broken C-C in O=Cc1nccc(O)n1 92.0, O-H in O (water) 118.6; formed C-O in O=CO (formic acid) 109.2, C-H in Oc1ccncn1 109.1; ΔH 210.6 - 218.3 = -7.7 kcal/mol